Isomers (computed, gas phase, 298.15 K, ±0.4 kcal/mol):

C9H13NSSi

| isomer | relative enthalpy (kcal/mol) |
| --- | --- |
| C[Si](C)(C)c1ccc(CC#N)s1 | 0.0 |
| C=C[C@@H](N/C=C/[SiH3])c1cccs1 | 57.4 |

C11H15BrN2O4S2

| isomer | relative enthalpy (kcal/mol) |
| --- | --- |
| O=S(=O)(CC[C@@H]1OCCO[C@@H]2SC[C@H]12)c1cc(Br)n[nH]1 | 0.0 |
| O=S(=O)(CC[C@@H]1OCCO[C@H]2SC[C@@H]12)c1cc(Br)n[nH]1 | 1.7 |
| O=S(=O)(CC[C@@H]1OCCO[C@@H]2SC[C@@H]12)c1cc(Br)n[nH]1 | 4.9 |
| O=S(=O)(CC[C@@H]1OCCO[C@H]2SC[C@H]12)c1cc(Br)n[nH]1 | 5.6 |